## Conformers (computed, gas phase, atoms numbered as in the SMILES, hydrogens last, machine-learned potential, ±0.4 kJ/mol)

### CSc1cc(OC[C@@]2(N)CCCCC[C@@]2(C)C=O)c[nH]1

conformer: shape | ΔE (kJ/mol)
1: C1-S2-C3-C4 -88°; C4-C5-O6-C7 -180°; C5-O6-C7-C8 -178°; O6-C7-C8-N9 167°; C7-C8-N9-H27 57° | 0.00
2: C1-S2-C3-C4 87°; C4-C5-O6-C7 -5°; C5-O6-C7-C8 179°; O6-C7-C8-N9 -62°; C7-C8-N9-H27 48° | 1.49
3: C1-S2-C3-C4 89°; C4-C5-O6-C7 177°; C5-O6-C7-C8 -177°; O6-C7-C8-N9 68°; C7-C8-N9-H27 -171° | 5.39
4: C1-S2-C3-C4 88°; C4-C5-O6-C7 38°; C5-O6-C7-C8 145°; O6-C7-C8-N9 67°; C7-C8-N9-H27 46° | 5.91
5: C1-S2-C3-C4 7°; C4-C5-O6-C7 177°; C5-O6-C7-C8 179°; O6-C7-C8-N9 -58°; C7-C8-N9-H27 -52°; hydrogen bond N9-H···O18 2.22 Å | 7.73

### CSc1cc(OC[C@@]2(N)CCCCC[C@]2(C)C=O)c[nH]1

1: C1-S2-C3-C4 87°; C4-C5-O6-C7 44°; C5-O6-C7-C8 154°; O6-C7-C8-N9 58°; C7-C8-N9-H27 -40° | 0.00
2: C1-S2-C3-C4 87°; C4-C5-O6-C7 -180°; C5-O6-C7-C8 176°; O6-C7-C8-N9 66°; C7-C8-N9-H27 49°; hydrogen bond N9-H···O18 2.13 Å | 3.15
3: C1-S2-C3-C4 -88°; C4-C5-O6-C7 -1°; C5-O6-C7-C8 176°; O6-C7-C8-N9 65°; C7-C8-N9-H27 -69°; hydrogen bond N9-H···O18 2.16 Å | 4.79
4: C1-S2-C3-C4 89°; C4-C5-O6-C7 40°; C5-O6-C7-C8 153°; O6-C7-C8-N9 60°; C7-C8-N9-H27 73° | 5.38
5: C1-S2-C3-C4 -92°; C4-C5-O6-C7 7°; C5-O6-C7-C8 176°; O6-C7-C8-N9 62°; C7-C8-N9-H27 72° | 6.61